A distorted molecule, calculated forces (kcal/mol/Å, ±0.2) and positions (Å). Atoms in the order of the SMILES, hydrogens last

C[S@@](=O)C/C(O)=C/c1ccccc1:

Energy above the relaxed shape: 227.8 kcal/mol

atom  Fx (kcal/mol/Å)  Fy (kcal/mol/Å)  Fz (kcal/mol/Å)  x (Å)   y (Å)   z (Å)
C1    -206.1           -180.1           -74.9            0.196   -3.255  -0.854
S2    34.1             36.4             -134.6           -1.500  -3.452  -0.143
O3    16.3             -24.1            181.0            -1.134  -3.580  1.196
C4    -165.8           -99.3            -43.9            -1.952  -1.718  -0.254
C5    101.7            32.0             180.4            -1.169  -0.698  0.123
O6    -77.5            -132.6           -84.7            -0.707  -0.774  1.639
C7    -10.0            72.3             -54.8            -0.582  0.216   -0.567
C8    -0.7             -26.7            24.5             0.248   1.372   -0.007
C9    -119.8           -161.9           -14.3            0.528   2.408   -0.924
C10   141.1            244.0            66.6             1.404   3.267   -0.759
C11   -57.8            -98.5            105.2            1.972   3.505   0.512
C12   -203.1           -62.0            -426.6           1.528   2.678   1.828
C13   26.6             113.2            -45.8            0.752   1.409   1.372
H14   153.6            232.8            149.7            0.655   -2.610  -0.482
H15   37.7             -79.8            6.5              0.622   -4.150  -0.742
H16   -7.9             17.1             -108.3           0.026   -3.027  -1.798
H17   -0.2             9.0              -1.6             -2.278  -1.664  -1.300
H18   48.2             17.6             -21.8            -2.996  -1.843  0.335
H19   42.1             93.1             20.3             -1.060  -2.045  1.660
H20   46.3             25.5             26.3             -1.166  0.166   -1.580
H21   -26.7            -4.5             -38.3            0.073   2.337   -1.851
H22   3.6              -61.4            -6.8             1.463   4.320   -1.283
H23   29.2             38.9             1.9              2.710   4.199   0.702
H24   197.6            20.7             266.7            2.091   2.731   2.486
H25   -2.5             -22.1            27.0             0.451   0.647   2.006

Bond to hydrogen, length, relaxed length, force on H away from its neighbour:
C1–H14 0.875 1.087 315.9
C1–H15 0.998 1.088 88.4
C1–H16 0.986 1.088 109.0
C4–H17 1.097 1.089 2.0
C4–H18 1.205 1.092 -54.2
O6–H19 1.319 0.978 -100.6
C7–H20 1.170 1.082 -47.0
C9–H21 1.035 1.082 46.3
C10–H22 1.178 1.081 -51.7
C11–H23 1.031 1.080 47.4
C12–H24 0.868 1.081 331.8
C13–H25 1.036 1.077 33.5